## Vibrations (calculated, gas phase, harmonic)

### Cc1ccc([C@@H]2C=CCC[C@H]2[SiH3])cc1, C13H18Si

Vibrational wavenumbers, cm⁻¹: 22, 40, 42, 68, 108, 129, 160, 198, 225, 268, 306, 326, 358, 382, 412, 415, 507, 540, 576, 598, 638, 652, 672, 713, 736, 779, 813, 831, 853, 858, 883, 936, 938, 959, 961, 967, 974, 985, 990, 999, 1010, 1040, 1047, 1065, 1091, 1096, 1128, 1173, 1182, 1202, 1219, 1230, 1242, 1276, 1288, 1295, 1331, 1350, 1359, 1372, 1379, 1417, 1422, 1445, 1482, 1495, 1496, 1503, 1553, 1623, 1665, 1699, 2228, 2236, 2258, 2985, 3001, 3015, 3021, 3038, 3060, 3073, 3104, 3126, 3146, 3161, 3162, 3169, 3177, 3181
Zero-point energy: 168.9 kcal/mol
Entropy at 298.15 K (vibrations below 60 cm^-1 counted as 60): 500.7 J/(mol K)
Rotational constants (GHz): 1.137, 0.368, 0.312

### Cc1ccc([C@@H]2CCC=C[C@H]2C(N)=O)cc1, C14H17NO

Vibrational wavenumbers, cm⁻¹: 29, 36, 53, 55, 74, 117, 149, 215, 226, 241, 257, 344, 372, 379, 395, 414, 448, 456, 525, 543, 546, 564, 634, 650, 686, 712, 736, 758, 790, 830, 839, 857, 884, 898, 942, 963, 985, 987, 1001, 1009, 1022, 1039, 1061, 1065, 1093, 1105, 1119, 1131, 1185, 1204, 1213, 1232, 1239, 1251, 1266, 1290, 1308, 1334, 1348, 1365, 1378, 1390, 1404, 1418, 1429, 1446, 1483, 1496, 1497, 1502, 1554, 1620, 1633, 1664, 1707, 1765, 3010, 3018, 3024, 3035, 3039, 3065, 3084, 3106, 3128, 3162, 3162, 3166, 3179, 3183, 3186, 3575, 3704
Zero-point energy: 176.8 kcal/mol
Entropy at 298.15 K (vibrations below 60 cm^-1 counted as 60): 515.7 J/(mol K)
Rotational constants (GHz): 0.976, 0.344, 0.289

### Cc1ccc([C@@H]2CCC=C[C@@H]2CC#N)cc1, C15H17N

Vibrational wavenumbers, cm⁻¹: 23, 39, 49, 69, 88, 126, 143, 164, 220, 261, 293, 298, 338, 370, 402, 413, 447, 470, 519, 532, 550, 614, 651, 706, 720, 740, 792, 804, 832, 850, 854, 899, 922, 946, 963, 985, 991, 998, 1002, 1010, 1038, 1041, 1065, 1079, 1095, 1120, 1137, 1181, 1205, 1209, 1220, 1238, 1249, 1261, 1302, 1309, 1324, 1337, 1346, 1363, 1370, 1382, 1406, 1419, 1430, 1445, 1475, 1485, 1497, 1501, 1503, 1556, 1620, 1666, 1704, 2295, 3010, 3018, 3032, 3034, 3039, 3062, 3068, 3086, 3106, 3112, 3128, 3156, 3160, 3170, 3176, 3179, 3193
Zero-point energy: 176.8 kcal/mol
Entropy at 298.15 K (vibrations below 60 cm^-1 counted as 60): 513.8 J/(mol K)
Rotational constants (GHz): 0.861, 0.328, 0.268

### Cc1ccc([C@@H]2CCC=C[C@H]2CC#N)cc1, C15H17N

Vibrational wavenumbers, cm⁻¹: 23, 33, 40, 66, 83, 101, 154, 176, 228, 250, 302, 311, 353, 373, 394, 414, 417, 461, 505, 541, 550, 639, 650, 710, 720, 736, 790, 819, 834, 851, 855, 890, 899, 946, 958, 964, 986, 988, 1008, 1019, 1040, 1061, 1065, 1075, 1104, 1117, 1132, 1185, 1205, 1213, 1220, 1239, 1250, 1261, 1293, 1294, 1320, 1335, 1353, 1363, 1380, 1388, 1401, 1418, 1430, 1448, 1475, 1483, 1497, 1497, 1502, 1555, 1621, 1665, 1704, 2294, 3007, 3021, 3022, 3034, 3039, 3061, 3068, 3088, 3106, 3108, 3128, 3144, 3162, 3165, 3173, 3179, 3182
Zero-point energy: 176.7 kcal/mol
Entropy at 298.15 K (vibrations below 60 cm^-1 counted as 60): 514.4 J/(mol K)
Rotational constants (GHz): 0.945, 0.334, 0.284